# Bond dissociation enthalpy by substituent (computed, isolated molecules, 298.15 K, ±1.8 kJ/mol)

substituent	molecule	product	bond dissociation enthalpy (kJ/mol)
phenyl	CC(C(=O)O)c1ccccc1	C[CH]c1ccccc1 + O=[C]O	331.2
formyl	CC(C=O)C(=O)O	C[CH]C=O + O=[C]O	334.7
methylthio	CSC(C)C(=O)O	C[CH]SC + O=[C]O	353.0
mercapto	CC(S)C(=O)O	C[CH]S + O=[C]O	355.0
hydroxy	lactic acid, CC(O)C(=O)O	C[CH]O + O=[C]O	373.0

substituent,molecule,product,bond dissociation enthalpy (kJ/mol)
benzyl,NCC(CO)CCc1ccccc1,[CH2]N + OC[CH]CCc1ccccc1,348.7
ethyl,CCCC(CN)CO,CCC[CH]CO + [CH2]N,350.8
cyclopropyl,NCC(CO)CC1CC1,[CH2]N + OC[CH]CC1CC1,351.8
H,CC(CN)CO,C[CH]CO + [CH2]N,351.8
4-methylphenyl,Cc1ccc(CC(CN)CO)cc1,Cc1ccc(C[CH]CO)cc1 + [CH2]N,352.4

substituent,molecule,product,bond dissociation enthalpy (kJ/mol)
cyclopropyl,NC(=O)c1ccc(C2CC2)cc1,NC(=O)c1c[c]c(C2CC2)cc1 + [H],469.7
vinyl,C=Cc1ccc(C(N)=O)cc1,C=Cc1[c]cc(C(N)=O)cc1 + [H],469.8
methoxy,COc1ccc(C(N)=O)cc1,COc1[c]cc(C(N)=O)cc1 + [H],471.3
phenyl,NC(=O)c1ccc(-c2ccccc2)cc1,NC(=O)c1c[c]c(-c2ccccc2)cc1 + [H],471.5
cyano,N#Cc1ccc(C(N)=O)cc1,N#Cc1[c]cc(C(N)=O)cc1 + [H],480.0